Bond strengths of CC(=O)C1CCC(C=O)C1 (computed, isolated molecules, 298.15 K, ±2 kJ/mol)

{"bond": "C-C", "radicals_formed": "C[C]=O (acetyl radical) + O=CC1C[CH]CC1", "bond_dissociation_enthalpy_kj_per_mol": 339.8}
{"bond": "C-C", "radicals_formed": "CC(=O)C1C[CH]CC1 + [CH]=O (formyl radical)", "bond_dissociation_enthalpy_kj_per_mol": 341.4}
{"bond": "C-C", "radicals_formed": "[CH3] (methyl radical) + O=[C]C1CCC(C=O)C1", "bond_dissociation_enthalpy_kj_per_mol": 354.6}
{"bond": "C-H", "radicals_formed": "CC(=O)C1CC[C](C=O)C1 + [H] (hydrogen atom)", "bond_dissociation_enthalpy_kj_per_mol": 364.2}
{"bond": "C-H", "radicals_formed": "CC(=O)[C]1CCC(C=O)C1 + [H] (hydrogen atom)", "bond_dissociation_enthalpy_kj_per_mol": 366.8}
{"bond": "C-H", "radicals_formed": "CC(=O)C1CCC([C]=O)C1 + [H] (hydrogen atom)", "bond_dissociation_enthalpy_kj_per_mol": 374.8}
{"bond": "C-H", "radicals_formed": "[CH2]C(=O)C1CCC(C=O)C1 + [H] (hydrogen atom)", "bond_dissociation_enthalpy_kj_per_mol": 403.3}
{"bond": "C-H", "radicals_formed": "CC(=O)C1[CH]CC(C=O)C1 + [H] (hydrogen atom)", "bond_dissociation_enthalpy_kj_per_mol": 404.7}
{"bond": "C-H", "radicals_formed": "CC(=O)C1C[CH]C(C=O)C1 + [H] (hydrogen atom)", "bond_dissociation_enthalpy_kj_per_mol": 407.8}
{"bond": "C-H", "radicals_formed": "CC(=O)C1[CH]C(C=O)CC1 + [H] (hydrogen atom)", "bond_dissociation_enthalpy_kj_per_mol": 410.6}